Conformers of C=CN[C@H](NN)c1ncc(CO)nc1OC(F)(F)F, computed (gas phase, atoms numbered as in the SMILES, hydrogens last, ±0.004 eV):

conformer,shape,relative energy (eV)
1,C1-C2-N3-C4 -147°; C2-N3-C4-N5 -140°; N3-C4-N5-N6 62°; C4-N5-N6-H26 164°; N3-C4-C7-N8 34°,0.000
2,C1-C2-N3-C4 -161°; C2-N3-C4-N5 -91°; N3-C4-N5-N6 -46°; C4-N5-N6-H26 -87°; N3-C4-C7-N8 17°,0.005
3,C1-C2-N3-C4 23°; C2-N3-C4-N5 -109°; N3-C4-N5-N6 66°; C4-N5-N6-H26 -78°; N3-C4-C7-N8 21°; hydrogen bond N3-H···N8 2.17 Å,0.010
4,C1-C2-N3-C4 -161°; C2-N3-C4-N5 -92°; N3-C4-N5-N6 -46°; C4-N5-N6-H26 -87°; N3-C4-C7-N8 18°,0.025
5,C1-C2-N3-C4 -14°; C2-N3-C4-N5 -65°; N3-C4-N5-N6 -56°; C4-N5-N6-H26 88°; N3-C4-C7-N8 -142°; hydrogen bond O12-H···N13 2.19 Å,0.051